Calculated isomers of C10H14Si (isolated molecules, 298.15 K, ±0.9 kJ/mol):

isomer	relative enthalpy (kJ/mol)
C/C(=C\[SiH3])Cc1ccccc1	0.5
C/C(=C/[SiH3])Cc1ccccc1	0.0